## Reaction enthalpies from bond strengths (calculated, gas phase, 298.15 K, bond dissociation enthalpies in kJ/mol, machine-learned potential, ±2 kJ/mol)

CC(C)(C)CC(=O)OCCO + hydrogen bromide, Br → CC(C)(C)Br + CC(=O)OCCO
Broken: C-C in CC(C)(C)CC(=O)OCCO 350, Br-H in hydrogen bromide, Br 365
Formed: C-Br in CC(C)(C)Br 297, C-H in CC(=O)OCCO 412
ΔH = 715 - 709 = 6 kJ/mol

CCc1nccc(NC(C)=O)n1 + hydrogen chloride, Cl → CCc1nc(Cl)cc(NC(C)=O)n1 + hydrogen, [H][H]
Broken: C-H in CCc1nccc(NC(C)=O)n1 449, Cl-H in hydrogen chloride, Cl 431
Formed: C-Cl in CCc1nc(Cl)cc(NC(C)=O)n1 389, H-H in hydrogen, [H][H] 435
ΔH = 880 - 824 = 56 kJ/mol